## Computed bond dissociation enthalpy by substituent (gas phase, 298.15 K, machine-learned potential, ±2 kJ/mol)

substituent: molecule, product, bond dissociation enthalpy (kJ/mol)
ethyl: CCCNC(=O)OCCC, CCCN[C]=O + CCC[O], 414.9
ethynyl: C#CCNC(=O)OCCC, C#CCN[C]=O + CCC[O], 415.4
tert-butyl: CCCOC(=O)NCC(C)(C)C, CCC[O] + CC(C)(C)CN[C]=O, 415.6
amino: CCCOC(=O)NCN, CCC[O] + NCN[C]=O, 416.4
carboxy: CCCOC(=O)NCC(=O)O, CCC[O] + O=[C]NCC(=O)O, 416.6
methoxy: CCCOC(=O)NCOC, CCC[O] + COCN[C]=O, 417.3
fluoro: CCCOC(=O)NCF, CCC[O] + O=[C]NCF, 417.8
bromo: CCCOC(=O)NCBr, CCC[O] + O=[C]NCBr, 422.2